# Vibrations (computed, gas phase, harmonic)

## N[C@H](NC(=O)[C@@]12CCCC[C@H]1CCN2)n1ccnc1, C13H21N5O

Harmonic vibrations (cm^-1): 17, 28, 52, 63, 100, 124, 142, 175, 180, 203, 234, 252, 290, 322, 330, 350, 390, 422, 439, 466, 477, 512, 555, 557, 601, 654, 675, 704, 730, 750, 758, 777, 789, 815, 831, 840, 855, 877, 880, 888, 912, 917, 937, 946, 955, 989, 1013, 1031, 1038, 1073, 1080, 1082, 1104, 1110, 1134, 1141, 1144, 1148, 1178, 1184, 1198, 1238, 1243, 1250, 1262, 1275, 1294, 1306, 1314, 1317, 1334, 1351, 1355, 1365, 1370, 1376, 1390, 1391, 1402, 1416, 1448, 1466, 1488, 1491, 1492, 1504, 1505, 1510, 1524, 1533, 1547, 1647, 1736, 2960, 3010, 3011, 3046, 3046, 3052, 3061, 3073, 3079, 3082, 3095, 3101, 3120, 3126, 3253, 3257, 3292, 3514, 3519, 3523, 3607
Zero-point energy: 917.5 kJ/mol
Entropy at 298.15 K (vibrations below 60 cm^-1 counted as 60): 545.2 J/(mol K)
Rotational constants (GHz): 0.714, 0.273, 0.248

## N[C@H](NC(=O)[C@@]12CCCC[C@@H]1CCN2)n1ccnc1, C13H21N5O

Harmonic vibrations (cm^-1): 19, 30, 51, 56, 83, 100, 129, 169, 181, 194, 224, 229, 290, 307, 321, 342, 357, 375, 425, 456, 490, 513, 573, 595, 632, 653, 671, 688, 702, 731, 743, 762, 775, 809, 832, 834, 848, 877, 882, 897, 914, 924, 928, 945, 962, 995, 1026, 1028, 1039, 1053, 1075, 1087, 1092, 1110, 1115, 1129, 1142, 1151, 1174, 1182, 1214, 1222, 1238, 1245, 1252, 1259, 1298, 1300, 1314, 1317, 1338, 1349, 1353, 1372, 1374, 1388, 1391, 1396, 1401, 1414, 1440, 1459, 1486, 1492, 1497, 1501, 1508, 1522, 1532, 1539, 1546, 1661, 1720, 3011, 3013, 3027, 3034, 3050, 3056, 3069, 3078, 3082, 3084, 3087, 3088, 3093, 3110, 3253, 3256, 3277, 3492, 3554, 3561, 3580
Zero-point energy: 915.8 kJ/mol
Entropy at 298.15 K (vibrations below 60 cm^-1 counted as 60): 554.9 J/(mol K)
Rotational constants (GHz): 0.852, 0.204, 0.193

## C[C@H]1CC[C@H](c2ccc(N)cc2)C1, C12H17N

Harmonic vibrations (cm^-1): 33, 34, 84, 176, 191, 221, 242, 256, 277, 307, 387, 404, 417, 433, 508, 540, 565, 611, 654, 658, 730, 755, 825, 828, 837, 848, 872, 919, 927, 943, 950, 969, 970, 1005, 1032, 1036, 1088, 1093, 1123, 1143, 1153, 1173, 1198, 1226, 1234, 1267, 1288, 1300, 1308, 1312, 1325, 1340, 1352, 1353, 1385, 1393, 1415, 1472, 1490, 1496, 1503, 1506, 1511, 1558, 1633, 1657, 1675, 3003, 3021, 3026, 3032, 3044, 3051, 3089, 3093, 3100, 3104, 3106, 3158, 3163, 3176, 3180, 3562, 3662
Zero-point energy: 699.7 kJ/mol
Entropy at 298.15 K (vibrations below 60 cm^-1 counted as 60): 452.8 J/(mol K)
Rotational constants (GHz): 2.239, 0.369, 0.352